Conformers, calculated (gas phase, atoms numbered as in the SMILES, hydrogens last, from a machine-learned potential, ±0.1 kcal/mol):

COC(CC(=O)O)(OC)[C@@H]1CO1

conformer  shape                                                                                                                      relative energy (kcal/mol)
1          C1-O2-C3-C4 177°; O2-C3-C4-C5 -59°; C3-C4-C5-O6 -25°; C4-C5-O7-H18 177°; O2-C3-O8-C9 -61°                                  0.00
2          C1-O2-C3-C4 -177°; O2-C3-C4-C5 53°; C3-C4-C5-O6 67°; C4-C5-O7-H18 179°; O2-C3-O8-C9 54°                                    0.01
3          C1-O2-C3-C4 -177°; O2-C3-C4-C5 -50°; C3-C4-C5-O6 -140°; C4-C5-O7-H18 -9°; O2-C3-O8-C9 63°; hydrogen bond O7-H···O2 1.75 Å  0.09
4          C1-O2-C3-C4 55°; O2-C3-C4-C5 58°; C3-C4-C5-O6 73°; C4-C5-O7-H18 180°; O2-C3-O8-C9 -42°                                     0.93
5          C1-O2-C3-C4 57°; O2-C3-C4-C5 -96°; C3-C4-C5-O6 83°; C4-C5-O7-H18 179°; O2-C3-O8-C9 -56°                                    1.28

COC(CC(=O)O)(OC)OC

conformer  shape                                                                                                                       relative energy (kcal/mol)
1          C1-O2-C3-C4 -61°; O2-C3-C4-C5 -47°; C3-C4-C5-O6 131°; C4-C5-O7-H17 9°; O2-C3-O8-C9 -180°; hydrogen bond O7-H···O10 1.86 Å   0.00
2          C1-O2-C3-C4 179°; O2-C3-C4-C5 -176°; C3-C4-C5-O6 91°; C4-C5-O7-H17 178°; O2-C3-O8-C9 61°                                    0.62
3          C1-O2-C3-C4 -66°; O2-C3-C4-C5 -43°; C3-C4-C5-O6 94°; C4-C5-O7-H17 178°; O2-C3-O8-C9 -54°                                    1.21
4          C1-O2-C3-C4 -61°; O2-C3-C4-C5 -178°; C3-C4-C5-O6 -147°; C4-C5-O7-H17 -7°; O2-C3-O8-C9 58°; hydrogen bond O7-H···O10 1.81 Å  1.22
5          C1-O2-C3-C4 -69°; O2-C3-C4-C5 -52°; C3-C4-C5-O6 -93°; C4-C5-O7-H17 -179°; O2-C3-O8-C9 176°                                  1.81

COC(CC(=O)O)(OC)c1ccc(C)cc1

conformer  shape                                                                                                                     relative energy (kcal/mol)
1          C1-O2-C3-C4 -54°; O2-C3-C4-C5 72°; C3-C4-C5-O6 -140°; C4-C5-O7-H22 -10°; O2-C3-O8-C9 52°; hydrogen bond O7-H···O8 1.76 Å  0.00
2          C1-O2-C3-C4 179°; O2-C3-C4-C5 177°; C3-C4-C5-O6 -98°; C4-C5-O7-H22 -179°; O2-C3-O8-C9 58°                                 0.08
3          C1-O2-C3-C4 59°; O2-C3-C4-C5 -97°; C3-C4-C5-O6 84°; C4-C5-O7-H22 178°; O2-C3-O8-C9 -57°                                   1.54
4          C1-O2-C3-C4 -51°; O2-C3-C4-C5 -48°; C3-C4-C5-O6 134°; C4-C5-O7-H22 9°; O2-C3-O8-C9 -59°; hydrogen bond O7-H···O8 1.80 Å   1.71
5          C1-O2-C3-C4 -57°; O2-C3-C4-C5 -164°; C3-C4-C5-O6 106°; C4-C5-O7-H22 -180°; O2-C3-O8-C9 54°                                1.79

COC(CC(=O)O)(OC)c1ccc(N)cc1

conformer  shape                                                                                                                     relative energy (kcal/mol)
1          C1-O2-C3-C4 -54°; O2-C3-C4-C5 -59°; C3-C4-C5-O6 78°; C4-C5-O7-H22 178°; O2-C3-O8-C9 56°                                   0.00
2          C1-O2-C3-C4 -178°; O2-C3-C4-C5 50°; C3-C4-C5-O6 140°; C4-C5-O7-H22 10°; O2-C3-O8-C9 -65°; hydrogen bond O7-H···O2 1.76 Å  0.43
3          C1-O2-C3-C4 -56°; O2-C3-C4-C5 180°; C3-C4-C5-O6 131°; C4-C5-O7-H22 10°; O2-C3-O8-C9 58°; hydrogen bond O7-H···O8 1.82 Å   1.03
4          C1-O2-C3-C4 51°; O2-C3-C4-C5 48°; C3-C4-C5-O6 -136°; C4-C5-O7-H22 -9°; O2-C3-O8-C9 59°; hydrogen bond O7-H···O8 1.79 Å    2.05
5          C1-O2-C3-C4 -175°; O2-C3-C4-C5 -75°; C3-C4-C5-O6 75°; C4-C5-O7-H22 178°; O2-C3-O8-C9 -60°                                 2.11

COC(CC(C)(C)C)(OC)[C@@H]1CO1

conformer  shape                                                                                        relative energy (kcal/mol)
1          C1-O2-C3-C4 54°; O2-C3-C4-C5 168°; C3-C4-C5-C6 50°; O2-C3-O9-C10 -57°; O2-C3-C11-C12 9°      0.00
2          C1-O2-C3-C4 -180°; O2-C3-C4-C5 175°; C3-C4-C5-C6 170°; O2-C3-O9-C10 54°; O2-C3-C11-C12 142°  0.08
3          C1-O2-C3-C4 60°; O2-C3-C4-C5 -166°; C3-C4-C5-C6 -46°; O2-C3-O9-C10 -57°; O2-C3-C11-C12 4°    0.35
4          C1-O2-C3-C4 -179°; O2-C3-C4-C5 -166°; C3-C4-C5-C6 79°; O2-C3-O9-C10 47°; O2-C3-C11-C12 -27°  1.91
5          C1-O2-C3-C4 -147°; O2-C3-C4-C5 -43°; C3-C4-C5-C6 78°; O2-C3-O9-C10 -37°; O2-C3-C11-C12 155°  2.22

COC(CC(C)(C)C)OC

conformer  shape                                                                    relative energy (kcal/mol)
1          C1-O2-C3-C4 -172°; O2-C3-C4-C5 173°; C3-C4-C5-C6 -49°; O2-C3-O9-C10 58°  0.00
2          C1-O2-C3-C4 59°; O2-C3-C4-C5 151°; C3-C4-C5-C6 -68°; O2-C3-O9-C10 -63°   0.06
3          C1-O2-C3-C4 173°; O2-C3-C4-C5 -79°; C3-C4-C5-C6 -62°; O2-C3-O9-C10 154°  1.37
4          C1-O2-C3-C4 -132°; O2-C3-C4-C5 70°; C3-C4-C5-C6 -69°; O2-C3-O9-C10 -62°  2.14
5          C1-O2-C3-C4 168°; O2-C3-C4-C5 62°; C3-C4-C5-C6 -62°; O2-C3-O9-C10 160°   2.82